## Tautomeric equilibria, calculated (gas phase, 298.15 K, machine-learned potential, ±0.03 eV)

| tautomer A | tautomer B | ΔH (A to B) (eV) | ΔG (A to B) (eV) |
| --- | --- | --- | --- |
| CCCOC(=O)CSC | CCCOC(O)=CSC | 0.888 | 0.886 |
| O=C(NC[N+](=O)[O-])C(Cl)CCc1ccccc1 | [O-][N+](O)=CNC(O)=C(Cl)CCc1ccccc1 | 1.458 | 1.445 |
| O=C(NC[N+](=O)[O-])C(Cl)CCc1ccccc1 | O=[N+]([O-])CNC(O)=C(Cl)CCc1ccccc1 | 0.945 | 0.933 |
| O=C(NC[N+](=O)[O-])C(Cl)CCc1ccccc1 | O=C(NC=[N+]([O-])O)C(Cl)CCc1ccccc1 | 0.451 | 0.441 |
| O=C(NC[N+](=O)[O-])C(Cl)CCc1ccccc1 | [O-][N+](O)=CN=C(O)C(Cl)CCc1ccccc1 | 0.845 | 0.868 |
| COc1ccc(C2CNC2=O)cc1 | COc1ccc(C2=C(O)NC2)cc1 | 1.146 | 1.144 |
| COc1ccc(C2CNC2=O)cc1 | COc1ccc(C2CN=C2O)cc1 | 0.667 | 0.681 |
| COc1ccnc(N)c1 | COc1cc[nH]c(=N)c1 | 0.539 | 0.541 |